Computed reaction enthalpies from bond strengths (gas phase, 298.15 K, bond dissociation enthalpies in kcal/mol, from a machine-learned potential, ±0.5 kcal/mol):

N#CC(O)C(=O)CCF + water, O → O=C(O)CCF + N#CCO; broken C-C in N#CC(O)C(=O)CCF 71.3, O-H in water, O 118.6; formed C-O in O=C(O)CCF 109.9, C-H in N#CCO 86.7; ΔH 189.9 - 196.6 = -6.7 kcal/mol